Conformers of CC#C/C=C(\C)c1cccs1, computed (isolated molecules, atoms numbered as in the SMILES, hydrogens last, ±0.1 kcal/mol):

conformer: shape, energy above the lowest (kcal/mol)
- 1: C4-C5-C7-C8 -177°, 0.00
- 2: C4-C5-C7-C8 -23°, 1.03